Bond strengths, calculated (gas phase, 298.15 K, ±0.5 kcal/mol)

CN(CC(N)=O)C(=O)CBr

bond: radicals formed | bond dissociation enthalpy (kcal/mol)
N-H: CN(CC([NH])=O)C(=O)CBr + hydrogen atom ([H]) | 115.5
C-N: CN(C[C]=O)C(=O)CBr + amino radical ([NH2]) | 101.3
C-H: CN(CC(N)=O)C(=O)[CH]Br + hydrogen atom ([H]) | 95.2
C-H: [CH2]N(CC(N)=O)C(=O)CBr + hydrogen atom ([H]) | 93.6
C-H: CN([CH]C(N)=O)C(=O)CBr + hydrogen atom ([H]) | 91.6
C-N: methyl radical ([CH3]) + NC(=O)C[N]C(=O)CBr | 91.2
C-N: C[N]CC(N)=O + O=[C]CBr | 89.6
C-N: C[N]C(=O)CBr + [CH2]C(N)=O | 88.3
C-C: CN([C]=O)CC(N)=O + [CH2]Br | 84.8
C-C: [CH2]N(C)C(=O)CBr + N[C]=O | 81.5
C-Br: [CH2]C(=O)N(C)CC(N)=O + bromine atom ([Br]) | 64.7

CN(CC(N)=O)C(=O)CC(=O)O

N-H: CN(CC([NH])=O)C(=O)CC(=O)O + hydrogen atom ([H]) | 113.5
O-H: CN(CC(N)=O)C(=O)CC([O])=O + hydrogen atom ([H]) | 111.5
C-O: CN(CC(N)=O)C(=O)C[C]=O + hydroxyl radical ([OH]) | 110.3
C-N: CN(C[C]=O)C(=O)CC(=O)O + amino radical ([NH2]) | 101.0
C-H: [CH2]N(CC(N)=O)C(=O)CC(=O)O + hydrogen atom ([H]) | 93.6
C-H: CN(CC(N)=O)C(=O)[CH]C(=O)O + hydrogen atom ([H]) | 92.8
C-N: C[N]CC(N)=O + O=[C]CC(=O)O | 92.7
C-H: CN([CH]C(N)=O)C(=O)CC(=O)O + hydrogen atom ([H]) | 91.0
C-N: methyl radical ([CH3]) + NC(=O)C[N]C(=O)CC(=O)O | 90.7
C-N: C[N]C(=O)CC(=O)O + [CH2]C(N)=O | 88.6
C-C: [CH2]C(=O)N(C)CC(N)=O + O=[C]O | 88.5
C-C: CN([C]=O)CC(N)=O + [CH2]C(=O)O | 83.0
C-C: [CH2]N(C)C(=O)CC(=O)O + N[C]=O | 80.7

CN(CC(N)=O)C(=O)CC(C)(C)C

N-H: CN(CC([NH])=O)C(=O)CC(C)(C)C + hydrogen atom ([H]) | 114.2
C-H: [CH2]C(C)(C)CC(=O)N(C)CC(N)=O + hydrogen atom ([H]) | 102.1
C-N: CN(C[C]=O)C(=O)CC(C)(C)C + amino radical ([NH2]) | 101.2
C-H: CN(CC(N)=O)C(=O)[CH]C(C)(C)C + hydrogen atom ([H]) | 94.8
C-H: CN([CH]C(N)=O)C(=O)CC(C)(C)C + hydrogen atom ([H]) | 93.6
C-H: [CH2]N(CC(N)=O)C(=O)CC(C)(C)C + hydrogen atom ([H]) | 93.1
C-N: methyl radical ([CH3]) + CC(C)(C)CC(=O)[N]CC(N)=O | 89.7
C-N: C[N]CC(N)=O + CC(C)(C)C[C]=O | 89.2
C-N: C[N]C(=O)CC(C)(C)C + [CH2]C(N)=O | 88.2
C-C: CN([C]=O)CC(N)=O + [CH2]C(C)(C)C | 87.4
C-C: C[C](C)CC(=O)N(C)CC(N)=O + methyl radical ([CH3]) | 86.0
C-C: [CH2]C(=O)N(C)CC(N)=O + tert-butyl radical (C[C](C)C) | 82.8
C-C: [CH2]N(C)C(=O)CC(C)(C)C + N[C]=O | 81.2